**Enthalpies of isomers (calculated, gas phase, 298.15 K)**

C4H5ClFN (±1.4 kJ/mol):

| isomer | enthalpy above the lowest of these (kJ/mol) |
| --- | --- |
| N#CCC[C@@H](F)Cl | 0 |
| N#CC[C@@H](Cl)CF | 12 |
| N#C[C@@H](CF)CCl | 22 |
| N#C[C@@H](Cl)CCF | 28 |
| FC/C=C/C=N/Cl | 166 |

C10H17BrO3 (±3 kJ/mol):

| isomer | enthalpy above the lowest of these (kJ/mol) |
| --- | --- |
| COC(=O)CCC[C@@H]1CCCO[C@@H]1Br | 0 |
| CCCCO[C@@]1(Br)CC[C@H]1C(=O)OC | 81 |

C16H16N2O (±1.2 kJ/mol):

| isomer | enthalpy above the lowest of these (kJ/mol) |
| --- | --- |
| C#Cc1cc(C[C@@H](C=O)[C@H](C)c2cc[nH]c2)ccn1 | 0 |
| C#Cc1cc(C[C@@H](C=O)[C@@H](C)c2cc[nH]c2)ccn1 | 1 |

C8H12O2 (±0.8 kJ/mol):

| isomer | enthalpy above the lowest of these (kJ/mol) |
| --- | --- |
| C#CC[C@@H](CO)C[C@H]1CO1 | 0 |
| C#CC[C@@H](CO)C[C@@H]1CO1 | 1 |

C7H9N5O (±2 kJ/mol):

| isomer | enthalpy above the lowest of these (kJ/mol) |
| --- | --- |
| CN(C)c1nc(C#N)nc(CO)n1 | 0 |
| Cn1ncc(CCc2ncon2)n1 | 146 |
| CO[C@@]1(C#N)CN(C)c2n[nH]nc21 | 213 |
| O/N=C/[C@@H]1Cc2ncnnc2CN1 | 242 |

C15H15NO2 (±3 kJ/mol):

| isomer | enthalpy above the lowest of these (kJ/mol) |
| --- | --- |
| Nc1ccc(CC(=O)COc2ccccc2)cc1 | 0 |
| COc1ccc(CC(=O)Cc2ccncc2)cc1 | 19 |
| Nc1ccc(/C=C/[C@@H](O)Oc2ccccc2)cc1 | 24 |
| Nc1ccc(/C=C\OCOc2ccccc2)cc1 | 66 |
| COc1ccc(/C=C/[C@@H](O)c2ccncc2)cc1 | 81 |
| COc1ccc(/C=N/COc2ccccc2)cc1 | 82 |
| N#Cc1ccc(CC(=O)C(=O)CC2CCC2)cc1 | 83 |
| C=C[C@@H](CC(C)=O)O/C=C\c1ccc(C#N)cc1 | 122 |
| C=CO[C@@H](/C=C/c1ccco1)c1ccc(N)cc1 | 154 |
| C=C[C@@H](O/C=C\c1ccco1)c1ccc(N)cc1 | 157 |
| C=CO[C@@H](/C=C/c1ccc(N)cc1)c1ccco1 | 166 |
| C=CC/C=C/C=C/C=C/c1ccc([N+](=O)[O-])cc1 | 395 |

C7H14BNO2 (±2 kJ/mol):

| isomer | enthalpy above the lowest of these (kJ/mol) |
| --- | --- |
| OB(O)N1CC[C@@H]2CCC[C@@H]21 | 0 |
| OB(O)[C@@H]1CC[C@H]2NCC[C@H]21 | 101 |

C7H12O2S (±0.8 kJ/mol):

| isomer | enthalpy above the lowest of these (kJ/mol) |
| --- | --- |
| C[S@@](=O)[C@H](O)/C=C/C1CC1 | 0 |
| C[S@@](=O)[C@@H](O)/C=C\C1CC1 | 1 |
| C[S@@](=O)[C@@H](O)/C=C/C1CC1 | 3 |
| C[S@@](=O)[C@H](O)/C=C\C1CC1 | 13 |